Distorted molecules: calculated positions (Å), relaxed positions (Å), forces (eV/Å, ±0.009) and work on the way back, half of force times distance (eV); atoms in the order of the SMILES, hydrogens last

**OC[C@H](Cc1ccc(Cl)cc1)c1ccncc1**

Positions:
O1 0.649 0.917 3.659
C2 -0.027 1.445 2.490
C3 0.281 0.854 1.241
C4 -0.333 1.647 0.163
C5 0.009 1.095 -1.302
C6 1.199 1.521 -1.846
C7 1.619 0.967 -3.047
C8 0.704 0.185 -3.763
Cl9 1.252 -0.558 -5.259
C10 -0.373 -0.273 -3.142
C11 -0.864 0.190 -1.818
C12 -0.142 -0.599 1.279
C13 0.739 -1.645 0.845
C14 0.368 -2.956 0.845
N15 -0.897 -3.296 1.130
C16 -1.799 -2.281 1.458
C17 -1.381 -0.906 1.542
H18 0.304 -0.003 3.741
H19 -1.105 1.635 2.737
H20 0.347 2.595 2.550
H21 1.387 0.820 1.101
H22 -1.428 1.583 0.255
H23 -0.067 2.704 0.193
H24 1.882 2.243 -1.332
H25 2.453 1.376 -3.519
H26 -0.970 -1.013 -3.713
H27 -1.736 -0.114 -1.502
H28 1.795 -1.387 0.688
H29 1.074 -3.705 0.637
H30 -2.737 -2.639 1.660
H31 -2.153 -0.251 1.789

Relaxed positions:
O1 0.649 0.859 3.671
C2 -0.007 1.501 2.596
C3 0.299 0.855 1.248
C4 -0.372 1.648 0.114
C5 0.010 1.132 -1.245
C6 1.209 1.528 -1.838
C7 1.603 1.025 -3.072
C8 0.784 0.109 -3.718
Cl9 1.262 -0.519 -5.260
C10 -0.413 -0.305 -3.152
C11 -0.790 0.211 -1.918
C12 -0.124 -0.592 1.229
C13 0.775 -1.607 0.919
C14 0.337 -2.927 0.898
N15 -0.917 -3.299 1.166
C16 -1.776 -2.321 1.467
C17 -1.436 -0.976 1.511
H18 0.337 -0.048 3.712
H19 -1.089 1.532 2.760
H20 0.354 2.528 2.595
H21 1.381 0.891 1.102
H22 -1.456 1.603 0.235
H23 -0.081 2.697 0.206
H24 1.844 2.245 -1.333
H25 2.528 1.338 -3.532
H26 -1.037 -1.018 -3.671
H27 -1.721 -0.114 -1.471
H28 1.806 -1.375 0.688
H29 1.026 -3.725 0.654
H30 -2.790 -2.632 1.685
H31 -2.193 -0.243 1.757

Forces:
O1 -1.074 -1.399 -0.957
C2 0.357 5.606 4.843
C3 2.352 -2.214 -1.110
C4 -1.135 -0.097 -3.260
C5 -1.455 1.485 4.819
C6 1.659 -0.164 -0.671
C7 -1.534 1.283 0.091
C8 3.063 -0.271 -0.064
Cl9 -0.328 0.384 0.234
C10 -4.672 -1.555 1.524
C11 6.518 0.697 -6.070
C12 3.925 0.186 -2.382
C13 1.073 1.946 0.972
C14 -1.641 1.202 0.427
N15 -1.990 1.049 0.591
C16 5.127 -0.317 -1.083
C17 -4.105 -4.189 0.481
H18 0.544 0.911 0.161
H19 0.555 -0.853 -0.520
H20 -0.595 -2.434 -0.563
H21 -0.555 0.296 0.173
H22 0.223 0.181 0.054
H23 0.154 -0.057 0.262
H24 -0.927 -0.756 -0.346
H25 1.455 0.163 -0.647
H26 0.221 0.510 0.597
H27 -4.196 -1.447 2.040
H28 -0.524 -0.052 -0.188
H29 0.552 -1.040 -0.316
H30 -2.218 -0.427 0.464
H31 -0.828 1.376 0.444

Work:
O1 0.035
C2 0.417
C3 0.016
C4 0.102
C5 0.164
C6 0.005
C7 0.048
C8 0.131
Cl9 0.006
C10 0.111
C11 0.552
C12 0.096
C13 0.092
C14 0.054
N15 0.029
C16 0.060
C17 0.252
H18 -0.014
H19 0.042
H20 0.067
H21 0.012
H22 -0.002
H23 0.001
H24 0.017
H25 0.056
H26 0.004
H27 0.000
H28 -0.003
H29 -0.006
H30 0.063
H31 0.015

Sum of the work: 2.423 eV. Energy above the relaxed shape: 2.405 eV

**Cc1ccc(N[C@H](C(=O)O)c2ccco2)cc1**

Positions:
C1 -1.638 4.451 1.942
C2 -1.200 3.097 1.241
C3 -2.234 2.298 0.716
C4 -1.868 1.089 0.074
C5 -0.535 0.741 -0.031
N6 -0.222 -0.525 -0.708
C7 1.031 -1.149 -0.356
C8 2.231 -0.630 -1.125
O9 3.357 -0.882 -0.833
O10 1.931 0.011 -2.247
C11 0.906 -2.609 -0.598
C12 1.663 -3.543 -1.140
C13 0.954 -4.788 -1.114
C14 -0.217 -4.466 -0.526
O15 -0.291 -3.195 -0.174
C16 0.458 1.595 0.490
C17 0.055 2.715 1.143
H18 -0.740 4.950 2.321
H19 -2.142 5.095 1.219
H20 -2.298 4.176 2.765
H21 -3.237 2.550 0.784
H22 -2.630 0.473 -0.349
H23 -0.953 -1.101 -0.740
H24 1.280 -0.978 0.725
H25 0.927 0.077 -2.252
H26 2.657 -3.391 -1.558
H27 1.300 -5.724 -1.454
H28 -1.072 -5.077 -0.211
H29 1.497 1.323 0.491
H30 0.876 3.358 1.591

Relaxed positions:
C1 -1.621 4.421 1.933
C2 -1.230 3.138 1.254
C3 -2.201 2.299 0.701
C4 -1.855 1.114 0.073
C5 -0.515 0.730 -0.023
N6 -0.192 -0.460 -0.715
C7 1.031 -1.155 -0.338
C8 2.229 -0.644 -1.150
O9 3.365 -0.849 -0.823
O10 1.896 0.020 -2.257
C11 0.888 -2.618 -0.608
C12 1.692 -3.552 -1.170
C13 0.973 -4.790 -1.096
C14 -0.208 -4.507 -0.498
O15 -0.280 -3.182 -0.186
C16 0.464 1.555 0.521
C17 0.098 2.745 1.151
H18 -0.745 4.943 2.311
H19 -2.139 5.087 1.243
H20 -2.290 4.232 2.772
H21 -3.245 2.574 0.768
H22 -2.623 0.478 -0.348
H23 -0.977 -1.093 -0.749
H24 1.272 -0.993 0.718
H25 0.922 0.069 -2.254
H26 2.675 -3.381 -1.572
H27 1.294 -5.754 -1.445
H28 -1.064 -5.097 -0.233
H29 1.512 1.298 0.455
H30 0.875 3.374 1.567

Forces:
C1 0.944 -1.710 -0.703
C2 -4.986 2.669 0.941
C3 2.821 -1.629 -0.733
C4 -0.477 1.623 0.701
C5 0.967 -1.331 -0.633
N6 3.560 4.911 0.503
C7 -0.173 -0.229 1.588
C8 -0.258 -0.332 -0.919
O9 0.698 -0.069 0.643
O10 -1.709 0.493 -0.217
C11 -1.480 0.471 0.882
C12 2.093 -1.044 -1.361
C13 -0.178 1.125 0.384
C14 -1.064 -2.299 0.402
O15 0.579 1.826 -0.077
C16 -0.537 -2.267 -0.697
C17 4.473 1.478 0.952
H18 -0.301 0.010 0.011
H19 0.007 -0.096 0.225
H20 -0.019 0.359 -0.038
H21 -1.627 0.584 0.186
H22 -0.348 -0.429 -0.182
H23 -3.353 -2.794 -0.020
H24 -0.227 -0.123 -0.642
H25 1.260 -0.065 -0.062
H26 -0.396 0.028 0.212
H27 0.111 -0.714 -0.256
H28 0.526 0.349 -0.346
H29 0.251 -0.048 -0.190
H30 -1.155 -0.745 -0.555

Work:
C1 0.037
C2 0.136
C3 0.051
C4 0.017
C5 0.014
N6 0.211
C7 0.015
C8 0.014
O9 0.005
O10 0.033
C11 0.007
C12 0.055
C13 0.001
C14 0.048
O15 0.016
C16 0.033
C17 0.122
H18 0.001
H19 0.003
H20 0.010
H21 0.012
H22 -0.002
H23 0.029
H24 0.004
H25 -0.003
H26 -0.005
H27 0.009
H28 0.002
H29 0.006
H30 0.001

Sum of the work: 0.882 eV. Energy above the relaxed shape: 0.870 eV

**COC/C(O)=C/C(=O)CC(=O)O**

Positions:
C1 1.653 3.058 1.601
O2 1.075 1.983 0.999
C3 2.049 1.134 0.671
C4 1.189 0.106 -0.039
O5 1.790 -0.922 -0.579
C6 -0.274 -0.048 -0.167
C7 -0.784 -1.202 -0.552
O8 -0.184 -2.290 -1.059
C9 -2.273 -1.192 -0.665
C10 -3.307 -2.308 -1.358
O11 -4.373 -2.314 -1.270
O12 -2.374 -3.252 -1.638
H13 0.993 3.683 1.970
H14 2.385 2.781 2.526
H15 2.649 3.787 1.157
H16 2.550 0.795 1.292
H17 2.657 1.620 -0.240
H18 1.584 -1.721 -0.823
H19 -0.822 0.723 0.565
H20 -2.736 -0.264 -1.106
H21 -2.642 -1.175 0.404
H22 -1.425 -3.179 -1.626

Relaxed positions:
C1 1.821 3.155 1.679
O2 1.114 2.067 1.123
C3 1.986 1.101 0.611
C4 1.212 -0.024 0.006
O5 2.003 -0.962 -0.487
C6 -0.145 -0.076 -0.035
C7 -0.816 -1.193 -0.634
O8 -0.185 -2.145 -1.137
C9 -2.324 -1.173 -0.625
C10 -3.110 -2.304 -1.278
O11 -4.310 -2.268 -1.293
O12 -2.423 -3.310 -1.815
H13 1.085 3.850 2.068
H14 2.473 2.825 2.493
H15 2.429 3.656 0.921
H16 2.633 0.687 1.395
H17 2.641 1.519 -0.163
H18 1.414 -1.657 -0.863
H19 -0.708 0.737 0.393
H20 -2.660 -0.243 -1.085
H21 -2.657 -1.112 0.413
H22 -1.469 -3.131 -1.690

Forces:
C1 7.792 0.308 1.762
O2 -0.498 2.789 1.328
C3 -7.995 3.919 -15.728
C4 -3.712 -4.655 -1.357
O5 6.511 8.389 2.579
C6 4.811 6.999 5.443
C7 -1.659 -6.782 -4.991
O8 -0.432 3.316 1.858
C9 -4.451 1.446 0.931
C10 20.662 1.085 1.911
O11 -14.809 -0.531 0.075
O12 -4.725 -3.626 -2.078
H13 -3.366 2.996 1.444
H14 -2.022 -0.183 -1.461
H15 -3.144 -2.145 -0.440
H16 8.471 -5.556 10.716
H17 -0.467 -1.050 2.005
H18 -3.962 -6.450 -1.963
H19 0.690 -1.880 -2.407
H20 1.178 -0.227 0.656
H21 0.105 0.034 -0.926
H22 1.022 1.803 0.642

Work:
C1 0.738
O2 0.190
C3 0.659
C4 0.229
O5 0.644
C6 0.572
C7 0.201
O8 0.168
C9 0.146
C10 2.114
O11 -0.480
O12 0.405
H13 0.166
H14 -0.069
H15 0.538
H16 1.203
H17 0.134
H18 0.170
H19 0.233
H20 0.049
H21 -0.004
H22 0.000

Sum of the work: 8.007 eV. Energy above the relaxed shape: 8.048 eV

**CO/C(CC(C)=O)=N/CNC(C)=O**

Positions:
C1 0.689 2.726 1.983
O2 1.315 1.897 1.001
C3 0.703 0.759 0.658
C4 1.514 0.024 -0.350
C5 2.267 -1.150 0.243
C6 3.305 -1.780 -0.600
O7 2.038 -1.522 1.363
N8 -0.374 0.472 1.172
C9 -1.055 -0.762 0.846
N10 -2.273 -0.561 0.127
C11 -2.254 -0.385 -1.254
C12 -3.548 0.079 -1.831
O13 -1.240 -0.503 -1.907
H14 1.327 3.596 2.080
H15 -0.317 3.034 1.554
H16 0.552 2.153 2.880
H17 2.223 0.704 -0.834
H18 0.860 -0.421 -1.081
H19 2.893 -2.049 -1.585
H20 3.765 -2.654 -0.134
H21 4.117 -1.068 -0.800
H22 -1.308 -1.321 1.757
H23 -0.398 -1.431 0.242
H24 -3.060 -0.248 0.640
H25 -4.423 -0.062 -1.178
H26 -3.752 -0.497 -2.767
H27 -3.471 1.101 -2.127

Relaxed positions:
C1 0.679 2.719 1.951
O2 1.330 1.911 0.972
C3 0.699 0.766 0.652
C4 1.506 -0.009 -0.348
C5 2.275 -1.166 0.265
C6 3.326 -1.781 -0.619
O7 2.045 -1.577 1.379
N8 -0.416 0.475 1.179
C9 -1.043 -0.784 0.831
N10 -2.275 -0.564 0.106
C11 -2.263 -0.365 -1.238
C12 -3.571 0.070 -1.848
O13 -1.261 -0.533 -1.917
H14 1.335 3.569 2.105
H15 -0.294 3.044 1.592
H16 0.544 2.160 2.874
H17 2.207 0.665 -0.837
H18 0.845 -0.408 -1.123
H19 2.899 -2.045 -1.587
H20 3.742 -2.662 -0.140
H21 4.116 -1.052 -0.801
H22 -1.282 -1.306 1.755
H23 -0.425 -1.439 0.221
H24 -3.075 -0.249 0.623
H25 -4.416 -0.058 -1.177
H26 -3.736 -0.499 -2.759
H27 -3.490 1.121 -2.119

Forces:
C1 -1.401 0.097 -1.640
O2 0.972 0.686 -0.059
C3 1.806 0.693 -0.717
C4 0.602 -0.243 -0.139
C5 0.060 0.678 0.336
C6 0.790 -0.377 -1.046
O7 -0.171 -0.485 0.781
N8 -2.960 -0.759 1.343
C9 1.073 -1.068 -0.148
N10 0.468 -0.106 -1.598
C11 -0.085 0.575 1.765
C12 -1.139 -1.422 -0.970
O13 0.214 -0.311 -0.283
H14 0.060 -0.116 0.195
H15 1.080 -0.270 0.848
H16 -0.099 0.044 0.517
H17 -0.283 -0.174 0.007
H18 -0.318 0.110 -0.604
H19 0.119 0.046 0.320
H20 -0.361 0.119 0.049
H21 -0.246 0.034 0.038
H22 0.244 0.409 -0.098
H23 -0.655 0.325 0.315
H24 -0.598 0.213 0.205
H25 0.464 0.132 -0.083
H26 0.237 0.411 0.714
H27 0.122 0.754 -0.052

Work:
C1 0.033
O2 0.013
C3 0.001
C4 0.001
C5 -0.001
C6 0.018
O7 0.019
N8 0.066
C9 0.019
N10 0.016
C11 0.020
C12 0.028
O13 0.004
H14 0.004
H15 0.027
H16 -0.001
H17 0.006
H18 0.016
H19 0.000
H20 0.004
H21 0.000
H22 0.006
H23 0.004
H24 0.003
H25 0.002
H26 0.004
H27 0.006

Sum of the work: 0.319 eV. Energy above the relaxed shape: 0.317 eV